Conformers, computed (gas phase, atoms numbered as in the SMILES, hydrogens last, ±0.4 kJ/mol)

**CC(=O)NCNC(=O)[C@@H](N)Oc1ccccc1**

conformer	shape	relative energy (kJ/mol)
1	C1-C2-N4-C5 -173°; C2-N4-C5-N6 65°; N4-C5-N6-C7 77°; C5-N6-C7-O8 13°; N6-C7-C9-N10 -81°	0.0
2	C1-C2-N4-C5 -171°; C2-N4-C5-N6 69°; N4-C5-N6-C7 74°; C5-N6-C7-O8 5°; N6-C7-C9-N10 -121°	1.3
3	C1-C2-N4-C5 -171°; C2-N4-C5-N6 70°; N4-C5-N6-C7 69°; C5-N6-C7-O8 5°; N6-C7-C9-N10 -132°	1.8
4	C1-C2-N4-C5 -173°; C2-N4-C5-N6 78°; N4-C5-N6-C7 68°; C5-N6-C7-O8 2°; N6-C7-C9-N10 -144°; hydrogen bond N10-H···O8 2.20 Å	3.7
5	C1-C2-N4-C5 -173°; C2-N4-C5-N6 71°; N4-C5-N6-C7 66°; C5-N6-C7-O8 7°; N6-C7-C9-N10 26°	5.4

**CC(=O)NCNC(=O)[C@@H](N)c1ccc(Cl)cc1**

conformer	shape	relative energy (kJ/mol)
1	C1-C2-N4-C5 -167°; C2-N4-C5-N6 64°; N4-C5-N6-C7 62°; C5-N6-C7-O8 17°; N6-C7-C9-N10 -23°	0.0
2	C1-C2-N4-C5 169°; C2-N4-C5-N6 -62°; N4-C5-N6-C7 -69°; C5-N6-C7-O8 -19°; N6-C7-C9-N10 155°	8.7
3	C1-C2-N4-C5 -172°; C2-N4-C5-N6 70°; N4-C5-N6-C7 69°; C5-N6-C7-O8 8°; N6-C7-C9-N10 -147°	9.7
4	C1-C2-N4-C5 -174°; C2-N4-C5-N6 67°; N4-C5-N6-C7 74°; C5-N6-C7-O8 7°; N6-C7-C9-N10 148°	13.2
5	C1-C2-N4-C5 -170°; C2-N4-C5-N6 63°; N4-C5-N6-C7 62°; C5-N6-C7-O8 15°; N6-C7-C9-N10 -23°	17.5